# Computed bond dissociation enthalpies (isolated molecules, 298.15 K, from a machine-learned potential, ±0.5 kcal/mol)

## CN(C)CC(C)(C)N

| bond | radicals formed | bond dissociation enthalpy (kcal/mol) |
| --- | --- | --- |
| C-N | [CH3] (methyl radical) + C[N]CC(C)(C)N | 75.8 |
| C-N | C[N]C + [CH2]C(C)(C)N | 78.6 |
| C-C | [CH2]N(C)C + C[C](C)N | 73.0 |
| C-C | C[C](N)CN(C)C + [CH3] (methyl radical) | 79.3 |
| C-N | C[C](C)CN(C)C + [NH2] (amino radical) | 84.7 |
| C-H | [CH2]N(C)CC(C)(C)N + [H] (hydrogen atom) | 92.2 |
| C-H | CN(C)[CH]C(C)(C)N + [H] (hydrogen atom) | 92.9 |
| C-H | [CH2]C(C)(N)CN(C)C + [H] (hydrogen atom) | 101.8 |
| N-H | CN(C)CC(C)(C)[NH] + [H] (hydrogen atom) | 100.7 |

## COC(=O)C(C)(C)C

| bond | radicals formed | bond dissociation enthalpy (kcal/mol) |
| --- | --- | --- |
| C-O | [CH3] (methyl radical) + CC(C)(C)C([O])=O | 86.7 |
| C-O | C[O] (methoxy radical) + CC(C)(C)[C]=O | 99.1 |
| C-C | CO[C]=O + C[C](C)C (tert-butyl radical) | 90.2 |
| C-C | COC(=O)[C](C)C + [CH3] (methyl radical) | 80.1 |
| C-H | [CH2]OC(=O)C(C)(C)C + [H] (hydrogen atom) | 99.2 |
| C-H | [CH2]C(C)(C)C(=O)OC + [H] (hydrogen atom) | 102.3 |

## COC(=O)C(C)(C)CN

| bond | radicals formed | bond dissociation enthalpy (kcal/mol) |
| --- | --- | --- |
| C-O | [CH3] (methyl radical) + CC(C)(CN)C([O])=O | 87.2 |
| C-O | C[O] (methoxy radical) + CC(C)([C]=O)CN | 99.8 |
| C-C | CO[C]=O + C[C](C)CN | 91.9 |
| C-C | COC(=O)[C](C)CN + [CH3] (methyl radical) | 82.4 |
| C-C | COC(=O)[C](C)C + [CH2]N | 73.7 |
| C-N | [CH2]C(C)(C)C(=O)OC + [NH2] (amino radical) | 87.4 |
| C-H | [CH2]OC(=O)C(C)(C)CN + [H] (hydrogen atom) | 99.3 |
| C-H | [CH2]C(C)(CN)C(=O)OC + [H] (hydrogen atom) | 102.1 |
| C-H | COC(=O)C(C)(C)[CH]N + [H] (hydrogen atom) | 92.3 |
| N-H | COC(=O)C(C)(C)C[NH] + [H] (hydrogen atom) | 100.3 |

## COC(=O)C(C)(C)CO

| bond | radicals formed | bond dissociation enthalpy (kcal/mol) |
| --- | --- | --- |
| C-O | [CH3] (methyl radical) + CC(C)(CO)C([O])=O | 88.6 |
| C-O | C[O] (methoxy radical) + CC(C)([C]=O)CO | 100.5 |
| C-C | CO[C]=O + C[C](C)CO | 93.0 |
| C-C | COC(=O)[C](C)CO + [CH3] (methyl radical) | 82.7 |
| C-C | COC(=O)[C](C)C + [CH2]O | 79.3 |
| C-O | [CH2]C(C)(C)C(=O)OC + [OH] (hydroxyl radical) | 97.3 |
| C-H | [CH2]OC(=O)C(C)(C)CO + [H] (hydrogen atom) | 99.6 |
| C-H | [CH2]C(C)(CO)C(=O)OC + [H] (hydrogen atom) | 102.4 |
| C-H | COC(=O)C(C)(C)[CH]O + [H] (hydrogen atom) | 95.3 |
| O-H | COC(=O)C(C)(C)C[O] + [H] (hydrogen atom) | 107.0 |